## Computed isomers (gas phase, 298.15 K, ±1 kJ/mol)

### C15H22

isomer: ΔH relative to the lowest isomer listed (kJ/mol)
CC(C)C/C=C\c1cccc(C(C)C)c1: 6.6
CC(C)C/C=C/c1cccc(C(C)C)c1: 0.0

### C8H14OS

C1CC[C@@H]2COC[C@H]2SC1: 11.1
C1CC[C@@H]2COC[C@@H]2SC1: 0.0

### C5H12N2O5S2

NS(=O)(=O)[C@@H]1N[C@@H](O)S[C@H]1OCCO: 3.9
NS(=O)(=O)[C@@H]1N[C@H](O)S[C@@H]1OCCO: 3.0
NS(=O)(=O)[C@@H]1N[C@H](O)S[C@H]1OCCO: 1.9
NS(=O)(=O)[C@@H]1N[C@@H](O)S[C@@H]1OCCO: 0.0

### C9H11BFN5O7

CN(COC(=O)OC/C=N\O)c1nc(B(O)O)nc(C(=O)F)n1: 2.8
CN(COC(=O)OC/C=N/O)c1nc(B(O)O)nc(C(=O)F)n1: 0.0

### C7H11NO2S

CS(=O)(=O)[C@@H]1CC[C@@H]1CC#N: 10.7
CS(=O)(=O)[C@@H]1CC[C@H]1CC#N: 0.0

### C9H11NO2

N#CC/C=C(\CC(=O)O)C1CC1: 1.2
N#CC/C=C(/CC(=O)O)C1CC1: 0.0

### C8H11NO4S2

O=S(=O)(c1cc[nH]c1)[C@@H]1OCS[C@@H]1CO: 8.0
O=S(=O)(c1cc[nH]c1)[C@@H]1OCS[C@H]1CO: 0.0

### C9H8N6O5S2

O=C(Oc1nnsc1OC(=O)n1ncnn1)[C@@H]1CO[C@H](S)C1: 0.3
O=C(Oc1nnsc1OC(=O)n1ncnn1)[C@@H]1CO[C@@H](S)C1: 0.0